Calculated conformers (gas phase, atoms numbered as in the SMILES, hydrogens last, ±0.4 kJ/mol)

CO/N=C(/C)c1csnc1C(=O)OC:

conformer	shape	relative energy (kJ/mol)
1	C1-O2-N3-C4 -168°; N3-C4-C6-C7 -130°; N9-C10-C11-O12 -137°; C10-C11-O13-C14 -179°	0.00
2	C1-O2-N3-C4 -177°; N3-C4-C6-C7 -83°; N9-C10-C11-O12 -167°; C10-C11-O13-C14 -179°	1.54
3	C1-O2-N3-C4 -177°; N3-C4-C6-C7 -77°; N9-C10-C11-O12 -173°; C10-C11-O13-C14 180°	1.59
4	C1-O2-N3-C4 178°; N3-C4-C6-C7 73°; N9-C10-C11-O12 -179°; C10-C11-O13-C14 -180°	1.76
5	C1-O2-N3-C4 -178°; N3-C4-C6-C7 -132°; N9-C10-C11-O12 42°; C10-C11-O13-C14 -177°	1.94

CO/N=C(\C)c1csnc1C(=O)OC:

conformer	shape	relative energy (kJ/mol)
1	C1-O2-N3-C4 177°; N3-C4-C6-C7 -47°; N9-C10-C11-O12 162°; C10-C11-O13-C14 178°	0.00
2	C1-O2-N3-C4 177°; N3-C4-C6-C7 -44°; N9-C10-C11-O12 -36°; C10-C11-O13-C14 179°	5.68

N[C@](O)(CF)OC(F)(F)F:

conformer	shape	relative energy (kJ/mol)
1	H11-N1-C2-O3 -176°; N1-C2-O3-H13 40°; N1-C2-C4-F5 51°; N1-C2-O6-C7 -47°; C2-O6-C7-F8 80°	0.00
2	H11-N1-C2-O3 -161°; N1-C2-O3-H13 34°; N1-C2-C4-F5 50°; N1-C2-O6-C7 -147°; C2-O6-C7-F8 -50°	1.71
3	H11-N1-C2-O3 39°; N1-C2-O3-H13 -165°; N1-C2-C4-F5 165°; N1-C2-O6-C7 168°; C2-O6-C7-F8 -74°	6.18
4	H11-N1-C2-O3 -76°; N1-C2-O3-H13 -18°; N1-C2-C4-F5 -57°; N1-C2-O6-C7 170°; C2-O6-C7-F8 -78°	6.48
5	H11-N1-C2-O3 -171°; N1-C2-O3-H13 38°; N1-C2-C4-F5 53°; N1-C2-O6-C7 82°; C2-O6-C7-F8 -164°	10.01

15
N[C@](O)(CF)OC(F)(F)F conformer 1, 0.00 kJ/mol
N -0.2239 1.1638 0.7290
C 0.4379 0.1644 -0.0525
O 1.5121 -0.3321 0.6456
C 0.9546 0.6115 -1.4133
F 1.7114 1.7496 -1.2350
O -0.5015 -0.8655 -0.4205
C -1.3203 -1.3961 0.5049
F -2.3805 -0.6244 0.7529
F -0.7199 -1.6298 1.6738
F -1.7684 -2.5485 0.0342
H -1.0566 1.5026 0.2666
H 0.4115 1.9398 0.8618
H 1.2454 -0.4172 1.5664
H 0.1179 0.8466 -2.0669
H 1.5802 -0.1647 -1.8468

15
N[C@](O)(CF)OC(F)(F)F conformer 2, 1.71 kJ/mol
N 0.5480 1.5339 0.8320
C 0.1707 0.2226 0.4012
O -0.6792 -0.3509 1.3118
C 1.3254 -0.7440 0.1709
F 2.1371 -0.7220 1.2885
O -0.4405 0.4590 -0.8922
C -1.4498 -0.3276 -1.3028
F -1.1808 -1.6297 -1.1855
F -1.6603 -0.0653 -2.5836
F -2.5866 -0.0959 -0.6488
H 0.9050 2.0736 0.0558
H 1.2677 1.4583 1.5396
H -1.2210 0.3594 1.6722
H 0.9566 -1.7556 0.0280
H 1.9077 -0.4156 -0.6872

15
N[C@](O)(CF)OC(F)(F)F conformer 3, 6.18 kJ/mol
N -0.0087 1.9423 0.2069
C -0.1532 0.5277 0.2990
O -1.1904 0.1793 1.1473
C 1.1699 -0.0425 0.7932
F 0.9948 -1.3462 1.2228
O -0.4591 0.1604 -1.0629
C -0.4453 -1.1216 -1.4576
F 0.7920 -1.6116 -1.5724
F -1.0155 -1.1800 -2.6481
F -1.1111 -1.9389 -0.6363
H -0.1637 2.3466 1.1202
H -0.7072 2.3089 -0.4253
H -1.1119 -0.7567 1.3630
H 1.9169 -0.0217 0.0065
H 1.4924 0.5540 1.6438

15
N[C@](O)(CF)OC(F)(F)F conformer 4, 6.48 kJ/mol
N 1.7676 -0.6295 0.1808
C 0.5460 0.0914 0.2061
O 0.7680 1.4224 0.5449
C -0.3980 -0.5172 1.2301
F -0.6025 -1.8522 0.9481
O 0.0040 0.0662 -1.1324
C -1.2441 0.4999 -1.3886
F -2.1739 -0.3937 -1.0323
F -1.3445 0.6854 -2.6943
F -1.5506 1.6389 -0.7730
H 2.2798 -0.4021 -0.6619
H 1.5854 -1.6246 0.1822
H 1.6387 1.4520 0.9497
H 0.0765 -0.4380 2.2056
H -1.3523 0.0009 1.2350

CSCCCCN:

conformer	shape	relative energy (kJ/mol)
1	C1-S2-C3-C4 -62°; S2-C3-C4-C5 -55°; C3-C4-C5-C6 -54°; C4-C5-C6-N7 -54°; C5-C6-N7-H19 -65°	0.00
2	C1-S2-C3-C4 -68°; S2-C3-C4-C5 -63°; C3-C4-C5-C6 -178°; C4-C5-C6-N7 -179°; C5-C6-N7-H19 59°	1.94
3	C1-S2-C3-C4 71°; S2-C3-C4-C5 178°; C3-C4-C5-C6 -179°; C4-C5-C6-N7 -179°; C5-C6-N7-H19 179°	2.01
4	C1-S2-C3-C4 -179°; S2-C3-C4-C5 -178°; C3-C4-C5-C6 177°; C4-C5-C6-N7 65°; C5-C6-N7-H19 172°	2.77
5	C1-S2-C3-C4 61°; S2-C3-C4-C5 53°; C3-C4-C5-C6 59°; C4-C5-C6-N7 174°; C5-C6-N7-H19 180°	2.91

C=CCNC(=O)NCC1CC1:

conformer	shape	relative energy (kJ/mol)
1	C1-C2-C3-N4 -2°; C2-C3-N4-C5 -86°; C3-N4-C5-O6 -162°; N4-C5-N7-C8 167°; C5-N7-C8-C9 -75°	0.00
2	C1-C2-C3-N4 122°; C2-C3-N4-C5 157°; C3-N4-C5-O6 -11°; N4-C5-N7-C8 167°; C5-N7-C8-C9 -77°	1.09
3	C1-C2-C3-N4 6°; C2-C3-N4-C5 -86°; C3-N4-C5-O6 -14°; N4-C5-N7-C8 166°; C5-N7-C8-C9 -87°	1.32
4	C1-C2-C3-N4 8°; C2-C3-N4-C5 -163°; C3-N4-C5-O6 11°; N4-C5-N7-C8 -169°; C5-N7-C8-C9 76°	3.04
5	C1-C2-C3-N4 -120°; C2-C3-N4-C5 -98°; C3-N4-C5-O6 -10°; N4-C5-N7-C8 -169°; C5-N7-C8-C9 79°	3.41

C=C(/C=C/Br)c1ccc(C)cc1:

conformer	shape	relative energy (kJ/mol)
1	C1-C2-C3-C4 -180°; C1-C2-C6-C7 -91°	0.00
2	C1-C2-C3-C4 -180°; C1-C2-C6-C7 -90°	0.06
3	C1-C2-C3-C4 -42°; C1-C2-C6-C7 -31°	2.89
4	C1-C2-C3-C4 -42°; C1-C2-C6-C7 -31°	2.98